Conformers of CC(C)OB(OCCO)[C@@]1(F)CCC[C@@H](C(=O)O)[C@H]1[N+](=O)[O-] (computed, gas phase, atoms numbered as in the SMILES, hydrogens last, machine-learned potential, ±0.1 kcal/mol)

conformer,shape,energy above the lowest (kcal/mol)
1,C1-C2-O4-B5 -113°; C2-O4-B5-O6 -171°; O4-B5-O6-C7 4°; B5-O6-C7-C8 121°; O6-C7-C8-O9 -72°; B5 on C10 equatorial; F11 on C10 axial; C16 on C15 equatorial; N20 on C19 axial; hydrogen bond O9-H···O21 2.05 Å,0.00
2,C1-C2-O4-B5 -113°; C2-O4-B5-O6 -174°; O4-B5-O6-C7 9°; B5-O6-C7-C8 160°; O6-C7-C8-O9 179°; B5 on C10 equatorial; F11 on C10 axial; C16 on C15 equatorial; N20 on C19 axial,3.19
3,C1-C2-O4-B5 87°; C2-O4-B5-O6 179°; O4-B5-O6-C7 4°; B5-O6-C7-C8 -105°; O6-C7-C8-O9 -177°; B5 on C10 axial; F11 on C10 equatorial; C16 on C15 axial; N20 on C19 equatorial,4.06
4,C1-C2-O4-B5 116°; C2-O4-B5-O6 27°; O4-B5-O6-C7 9°; B5-O6-C7-C8 153°; O6-C7-C8-O9 177°; B5 on C10 equatorial; F11 on C10 axial; C16 on C15 equatorial; N20 on C19 axial,6.03
5,C1-C2-O4-B5 70°; C2-O4-B5-O6 11°; O4-B5-O6-C7 25°; B5-O6-C7-C8 160°; O6-C7-C8-O9 178°; B5 on C10 equatorial; F11 on C10 axial; C16 on C15 equatorial; N20 on C19 axial,6.12